Relaxed molecules: computed positions (Å); atoms in the order of the SMILES, hydrogens last

**C[S@](=O)[C@@H]1C[C@@H]1Cl**

atom  x (Å)   y (Å)   z (Å)
C1    -0.138  0.775   -1.976
S2    -1.185  0.303   -0.592
O3    -1.984  1.498   -0.250
C4    0.155   0.205   0.579
C5    0.894   -1.106  0.705
C6    -0.002  -0.641  1.803
Cl7   -1.494  -1.503  2.105
H8    -0.797  0.924   -2.828
H9    0.574   -0.022  -2.185
H10   0.369   1.706   -1.729
H11   0.689   1.139   0.690
H12   0.521   -1.926  0.107
H13   1.962   -1.083  0.857
H14   0.435   -0.269  2.715

Double bond: S2=O3

Angles: C1–S2–O3 106°, C1–S2–C4 95°, O3–S2–C4 107°, S2–C4–C5 118°, S2–C4–C6 119°, C5–C4–C6 59°, C4–C5–C6 60°, C4–C6–C5 61°, C4–C6–Cl7 121°, C5–C6–Cl7 119°

**C/C(=C\[N+](=O)[O-])CN**

atom  x (Å)   y (Å)   z (Å)
C1    0.681   -1.616  0.127
C2    0.056   -0.260  -0.007
C3    0.538   0.783   -0.685
N4    1.784   0.766   -1.419
O5    2.581   -0.148  -1.240
O6    1.964   1.702   -2.190
C7    -1.256  -0.107  0.716
N8    -1.790  1.243   0.695
H9    1.059   -1.982  -0.822
H10   1.527   -1.581  0.811
H11   -0.053  -2.317  0.521
H12   0.015   1.718   -0.791
H13   -1.110  -0.516  1.724
H14   -1.974  -0.770  0.226
H15   -2.749  1.244   1.011
H16   -1.270  1.842   1.323

Double bonds: C2=C3, N4=O5

Angles: C1–C2–C3 127°, C1–C2–C7 114°, C3–C2–C7 119°, C2–C3–N4 124°, C3–N4–O5 120°, C3–N4–O6 116°, O5–N4–O6 124°, C2–C7–N8 114°

C2=C3 E: C7 and N4 on opposite sides

**C=C(Br)/C=C\C(C)=O**

atom  x (Å)   y (Å)   z (Å)
C1    1.138   1.216   -1.836
C2    1.487   0.032   -1.335
Br3   3.331   -0.460  -1.319
C4    0.633   -1.035  -0.814
C5    -0.415  -0.949  0.022
C6    -0.968  0.268   0.667
C7    -1.467  0.071   2.076
O8    -1.031  1.348   0.113
H9    0.097   1.495   -1.856
H10   1.882   1.898   -2.218
H11   0.948   -2.032  -1.100
H12   -0.863  -1.883  0.343
H13   -0.671  -0.324  2.706
H14   -1.824  1.016   2.472
H15   -2.276  -0.660  2.080

Double bonds: C1=C2, C4=C5, C6=O8

Angles: C1–C2–Br3 119°, C1–C2–C4 129°, Br3–C2–C4 112°, C2–C4–C5 129°, C4–C5–C6 128°, C5–C6–C7 115°, C5–C6–O8 123°, C7–C6–O8 122°

C4=C5 Z: C2 and C6 on the same side